**Computed conformers of CS(=O)(=O)[N@@]1C[C@H]1C1CCC1 (isolated molecules, atoms numbered as in the SMILES, hydrogens last, from a machine-learned potential, ±0.1 kcal/mol)**

conformer: shape, relative energy (kcal/mol)
1: C1-S2-N5-C6 110°; C6-C7-C8-C9 -96°, 0.00
2: C1-S2-N5-C6 111°; C6-C7-C8-C9 163°, 1.01
3: C1-S2-N5-C6 118°; C6-C7-C8-C9 11°, 1.38
4: C1-S2-N5-C6 -166°; C6-C7-C8-C9 152°, 1.83
5: C1-S2-N5-C6 125°; C6-C7-C8-C9 9°, 2.62